Tautomeric equilibria, computed (gas phase, 298.15 K, from a machine-learned potential, ±0.02 eV):

{"tautomer_a": "NCc1cccc(C(=O)CS)c1", "tautomer_b": "NCc1cccc(C(O)C=S)c1", "delta_h_a_to_b_ev": 0.644, "delta_g_a_to_b_ev": 0.672}
{"tautomer_a": "NCc1cccc(C(=O)CS)c1", "tautomer_b": "NCc1cccc(C(O)=CS)c1", "delta_h_a_to_b_ev": 0.273, "delta_g_a_to_b_ev": 0.291}
{"tautomer_a": "Nc1cccc(C(=O)CBr)c1", "tautomer_b": "Nc1cccc(C(O)=CBr)c1", "delta_h_a_to_b_ev": 0.332, "delta_g_a_to_b_ev": 0.337}
{"tautomer_a": "Nc1cccc(C(=O)CC(=O)O)c1", "tautomer_b": "Nc1cccc(C(O)=CC(=O)O)c1", "delta_h_a_to_b_ev": -0.084, "delta_g_a_to_b_ev": -0.051}
{"tautomer_a": "Nc1cccc(C(=O)CC(=O)O)c1", "tautomer_b": "Nc1cccc(C(=O)C=C(O)O)c1", "delta_h_a_to_b_ev": 0.195, "delta_g_a_to_b_ev": 0.229}
{"tautomer_a": "Nc1cccc(C(=O)CC(F)(F)F)c1", "tautomer_b": "Nc1cccc(C(O)=CC(F)(F)F)c1", "delta_h_a_to_b_ev": 0.396, "delta_g_a_to_b_ev": 0.399}
{"tautomer_a": "Nc1cccc(C(=O)CC=O)c1", "tautomer_b": "Nc1cccc(C(O)=CC=O)c1", "delta_h_a_to_b_ev": -0.175, "delta_g_a_to_b_ev": -0.123}
{"tautomer_a": "Nc1cccc(C(=O)CC=O)c1", "tautomer_b": "Nc1cccc(C(=O)C=CO)c1", "delta_h_a_to_b_ev": -0.195, "delta_g_a_to_b_ev": -0.147}
{"tautomer_a": "Nc1cccc(C(=O)CCO)c1", "tautomer_b": "Nc1cccc(C(O)=CCO)c1", "delta_h_a_to_b_ev": 0.473, "delta_g_a_to_b_ev": 0.476}
{"tautomer_a": "O=C(CBr)c1cccc(C(F)(F)F)c1", "tautomer_b": "OC(=CBr)c1cccc(C(F)(F)F)c1", "delta_h_a_to_b_ev": 0.303, "delta_g_a_to_b_ev": 0.298}
{"tautomer_a": "O=C(CBr)c1cccc(C2CC2)c1", "tautomer_b": "OC(=CBr)c1cccc(C2CC2)c1", "delta_h_a_to_b_ev": 0.293, "delta_g_a_to_b_ev": 0.296}